**Computed isomers (gas phase, 298.15 K)**

**C6H5F3O4 (±0.2 kcal/mol)**

isomer: enthalpy above the lowest of these (kcal/mol)
O=C(O)[C@H]1C[C@@H](C(F)(F)F)OC1=O: 1.1
O=C(O)[C@H]1C[C@H](C(F)(F)F)OC1=O: 0.0

**C11H22NOP (±0.2 kcal/mol)**

CN([C@@H]1C[C@H](P(C)C)C1)[C@H]1CCCO1: 0.0
CN([C@@H]1C[C@@H](P(C)C)C1)[C@H]1CCCO1: 0.5

**C15H22FN5 (±0.3 kcal/mol)**

CC(C)N1CN[C@H](/N=C/[C@H]2CC[C@H](F)c3ncncc32)C1: 0.7
CC(C)N1CN[C@H](/N=C/[C@@H]2CC[C@@H](F)c3ncncc32)C1: 0.0
CC(C)N1CN[C@H](/N=C\[C@H]2CC[C@H](F)c3ncncc32)C1: 6.1
CC(C)N1CN[C@H](/N=C/[C@H]2CC[C@@H](F)c3ncncc32)C1: 2.0

**C12H13NO2 (±0.2 kcal/mol)**

N#Cc1ccc(C[C@H](CO)[C@@H]2CO2)cc1: 0.0
N#Cc1ccc(C[C@H](CO)[C@H]2CO2)cc1: 1.2

**C8H11F3N4OS (±0.3 kcal/mol)**

FC(F)(F)O[C@H](CCc1nnsn1)[C@@H]1CCN1: 0.0
FC(F)(F)O[C@H](CCc1nnsn1)[C@H]1CCN1: 1.1

**C9H7NS (±0.2 kcal/mol)**

N#C[C@@H]1[C@H]2[C@H](c3cccs3)[C@@H]12: 0.0
N#C[C@H]1[C@H]2[C@H](c3cccs3)[C@@H]12: 0.6

**C9H11N3O3S2 (±0.7 kcal/mol)**

CSc1cc(NO)c2n[nH]c(S(C)(=O)=O)c2c1: 32.0
CNc1nsnc1[C@H](O)c1oc(S)cc1CO: 0.0

**C12H10N4O (±0.3 kcal/mol)**

N#CN1C[C@H](/C=N\O)c2c1ccc1[nH]ccc21: 0.4
N#CN1C[C@H](/C=N/O)c2c1ccc1[nH]ccc21: 0.0